# Bond lengths and angles (computed, gas phase, atoms numbered as in the SMILES, hydrogens last)

## C#CC/C=C\C(=O)CC(C)C

bond	length (Å)
C1#C2	1.205
C2-C3	1.462
C3-C4	1.506
C4=C5	1.340
C5-C6	1.481
C6=O7	1.218
C6-C8	1.513
C8-C9	1.522
C9-C10	1.524
C9-C11	1.523

angle	value (degrees)
C1-C2-C3	179.2
C2-C3-C4	112.2
C3-C4-C5	126.0
C4-C5-C6	124.5
C5-C6-O7	122.1
C5-C6-C8	115.8
O7-C6-C8	122.1
C6-C8-C9	114.7
C8-C9-C10	110.9
C8-C9-C11	110.1
C10-C9-C11	110.7

## C#CCC[C@@H](F)CF

bond	length (Å)
C1#C2	1.205
C2-C3	1.462
C3-C4	1.530
C4-C5	1.511
C5-F6	1.394
C5-C7	1.504
C7-F8	1.383

angle	value (degrees)
C1-C2-C3	178.0
C2-C3-C4	112.2
C3-C4-C5	112.2
C4-C5-F6	108.5
C4-C5-C7	113.6
F6-C5-C7	108.8
C5-C7-F8	110.9

## c1cnc2ccc(Oc3cnc4nnsc4n3)cc2c1

bond	length (Å)
C1:C2	1.413
C2:N3	1.313
N3:C4	1.362
C4:C5	1.417
C5:C6	1.368
C6:C7	1.410
C7-O8	1.395
O8-C9	1.345
C9:C10	1.427
C10:N11	1.310
N11:C12	1.345
C12:N13	1.375
N13:N14	1.270
N14:S15	1.729
S15:C16	1.702
C16:N17	1.345
C7:C18	1.363
C18:C19	1.416
C19:C20	1.413
C20:C1	1.368
C19:C4	1.416
N17:C9	1.309
C16:C12	1.397

angle	value (degrees)
C2-C1-C20	118.9
C1-C2-N3	124.2
C2-N3-C4	117.4
N3-C4-C5	118.0
N3-C4-C19	122.8
C5-C4-C19	119.2
C4-C5-C6	120.6
C5-C6-C7	119.3
C6-C7-O8	119.3
C6-C7-C18	122.3
O8-C7-C18	118.3
C7-O8-C9	118.0
O8-C9-C10	115.1
O8-C9-N17	120.9

## C=C[C@@H]1CCC[C@@H]2[C@@H]([C@@H](O)c3ccc[nH]3)CCO[C@@H]21

bond	length (Å)
C1=C2	1.332
C2-C3	1.501
C3-C4	1.531
C4-C5	1.524
C5-C6	1.524
C6-C7	1.530
C7-C8	1.535
C8-C9	1.533
C9-O10	1.433
C9-C11	1.489
C11:C12	1.376
C12:C13	1.423
C13:C14	1.373
C14:N15	1.369
C8-C16	1.533
C16-C17	1.519
C17-O18	1.418
O18-C19	1.422
C19-C3	1.522
C19-C7	1.532
N15:C11	1.370

angle	value (degrees)
C1-C2-C3	127.4
C2-C3-C4	111.7
C2-C3-C19	115.1
C4-C3-C19	110.8
C3-C4-C5	110.5
C4-C5-C6	110.8
C5-C6-C7	111.7
C6-C7-C8	111.5
C6-C7-C19	110.4
C8-C7-C19	110.4
C7-C8-C9	112.6
C7-C8-C16	110.3
C9-C8-C16	111.1
C8-C9-O10	105.7

## C=C[C@@H]1CCC[C@@H]2[C@@H]([C@@H](O)c3ccc[nH]3)CCO[C@H]21

bond	length (Å)
C1=C2	1.333
C2-C3	1.502
C3-C4	1.524
C4-C5	1.522
C5-C6	1.524
C6-C7	1.526
C7-C8	1.534
C8-C9	1.531
C9-O10	1.429
C9-C11	1.496
C11:C12	1.376
C12:C13	1.422
C13:C14	1.373
C14:N15	1.369
C8-C16	1.527
C16-C17	1.516
C17-O18	1.415
O18-C19	1.418
C19-C3	1.528
C19-C7	1.530
N15:C11	1.368

angle	value (degrees)
C1-C2-C3	125.9
C2-C3-C4	114.0
C2-C3-C19	110.3
C4-C3-C19	109.8
C3-C4-C5	111.4
C4-C5-C6	111.2
C5-C6-C7	111.3
C6-C7-C8	113.7
C6-C7-C19	110.2
C8-C7-C19	108.9
C7-C8-C9	112.7
C7-C8-C16	109.5
C9-C8-C16	112.7
C8-C9-O10	107.4

## C=C[C@@H]1CCC[C@@H]2[C@H]([C@@H](O)c3ccc[nH]3)CCO[C@@H]21

bond	length (Å)
C1=C2	1.331
C2-C3	1.501
C3-C4	1.524
C4-C5	1.524
C5-C6	1.525
C6-C7	1.528
C7-C8	1.536
C8-C9	1.526
C9-O10	1.431
C9-C11	1.491
C11:C12	1.376
C12:C13	1.423
C13:C14	1.373
C14:N15	1.369
C8-C16	1.527
C16-C17	1.518
C17-O18	1.415
O18-C19	1.419
C19-C3	1.527
C19-C7	1.530
N15:C11	1.371

angle	value (degrees)
C1-C2-C3	126.3
C2-C3-C4	114.8
C2-C3-C19	110.2
C4-C3-C19	110.9
C3-C4-C5	110.7
C4-C5-C6	111.3
C5-C6-C7	111.0
C6-C7-C8	114.2
C6-C7-C19	110.7
C8-C7-C19	108.2
C7-C8-C9	113.0
C7-C8-C16	110.7
C9-C8-C16	111.3
C8-C9-O10	106.5